# Tautomers, computed (gas phase, 298.15 K, ±1.7 kJ/mol)

tautomer A: tautomer B | ΔH (A to B) (kJ/mol) | ΔG (A to B) (kJ/mol) | B at equilibrium (%)
C#CCOC(O)=C(O)S: C#CCOC(=O)C(O)S | -111 | -110 | >99
C#CCOC(O)C(O)=S: C#CCOC(=O)C(O)S | -46 | -49 | >99
C#CCOC(O)C(=O)S: C#CCOC(=O)C(O)S | -27 | -28 | >99